**Bonds broken and formed (computed, gas phase, 298.15 K, bond dissociation enthalpies in kJ/mol, machine-learned potential, ±1.9 kJ/mol)**

CC(C)(N)CC=O + S → CS + CC(N)CC=O
Broken: C-C in CC(C)(N)CC=O 341.5, S-H in S 380.5
Formed: C-S in CS 311.1, C-H in CC(N)CC=O 381.6
ΔH = 722.0 - 692.7 = 29.3 kJ/mol